Conformers (calculated, gas phase, atoms numbered as in the SMILES, hydrogens last, ±0.1 kcal/mol)

**CC(=O)NC[C@H](CN)C(=O)NCC(C)(C)C**

| conformer | shape | relative energy (kcal/mol) |
| --- | --- | --- |
| 1 | C1-C2-N4-C5 -174°; C2-N4-C5-C6 83°; N4-C5-C6-C7 -169°; C5-C6-C7-N8 162°; C6-C7-N8-H26 172°; hydrogen bond N4-H···O10 2.26 Å; hydrogen bond N11-H···N8 2.02 Å | 0.00 |
| 2 | C1-C2-N4-C5 176°; C2-N4-C5-C6 -100°; N4-C5-C6-C7 59°; C5-C6-C7-N8 61°; C6-C7-N8-H26 -79°; hydrogen bond N4-H···O10 2.18 Å; hydrogen bond N8-H···O3 2.12 Å | 0.28 |
| 3 | C1-C2-N4-C5 175°; C2-N4-C5-C6 102°; N4-C5-C6-C7 -69°; C5-C6-C7-N8 167°; C6-C7-N8-H26 -67°; hydrogen bond N11-H···N8 1.97 Å | 3.42 |
| 4 | C1-C2-N4-C5 -174°; C2-N4-C5-C6 79°; N4-C5-C6-C7 177°; C5-C6-C7-N8 62°; C6-C7-N8-H26 -66° | 3.82 |
| 5 | C1-C2-N4-C5 179°; C2-N4-C5-C6 102°; N4-C5-C6-C7 -62°; C5-C6-C7-N8 -58°; C6-C7-N8-H26 -57°; hydrogen bond N8-H···O3 2.20 Å | 5.69 |

**CC(=O)c1c(B(O)OP(C)C)noc1S(C)(=O)=O**

| conformer | shape | relative energy (kcal/mol) |
| --- | --- | --- |
| 1 | C1-C2-C4-C5 165°; C4-C5-B6-O7 19°; C5-B6-O7-H22 -7°; C5-B6-O8-P9 25°; B6-O8-P9-C10 -107°; hydrogen bond O7-H···O3 1.76 Å | 0.00 |
| 2 | C1-C2-C4-C5 -171°; C4-C5-B6-O7 -117°; C5-B6-O7-H22 1°; C5-B6-O8-P9 -9°; B6-O8-P9-C10 -126° | 1.36 |
| 3 | C1-C2-C4-C5 -162°; C4-C5-B6-O7 -126°; C5-B6-O7-H22 -1°; C5-B6-O8-P9 -178°; B6-O8-P9-C10 165° | 2.41 |
| 4 | C1-C2-C4-C5 -103°; C4-C5-B6-O7 -164°; C5-B6-O7-H22 180°; C5-B6-O8-P9 -173°; B6-O8-P9-C10 122° | 2.53 |
| 5 | C1-C2-C4-C5 -86°; C4-C5-B6-O7 -177°; C5-B6-O7-H22 179°; C5-B6-O8-P9 -175°; B6-O8-P9-C10 -135° | 2.62 |

**C[C@H](Oc1nc2nncnc2cc1CO)c1ncc2nnoc2n1**

| conformer | shape | relative energy (kcal/mol) |
| --- | --- | --- |
| 1 | C1-C2-O3-C4 171°; C2-O3-C4-N5 -18°; C12-C13-C14-O15 105°; C13-C14-O15-H33 51°; C1-C2-C16-N17 97°; hydrogen bond O15-H···N17 2.16 Å | 0.00 |
| 2 | C1-C2-O3-C4 175°; C2-O3-C4-N5 -6°; C12-C13-C14-O15 3°; C13-C14-O15-H33 78°; C1-C2-C16-N17 -81° | 1.16 |
| 3 | C1-C2-O3-C4 175°; C2-O3-C4-N5 -3°; C12-C13-C14-O15 -4°; C13-C14-O15-H33 -77°; C1-C2-C16-N17 -82° | 1.41 |
| 4 | C1-C2-O3-C4 176°; C2-O3-C4-N5 -3°; C12-C13-C14-O15 0°; C13-C14-O15-H33 179°; C1-C2-C16-N17 94° | 1.53 |
| 5 | C1-C2-O3-C4 70°; C2-O3-C4-N5 6°; C12-C13-C14-O15 -122°; C13-C14-O15-H33 -71°; C1-C2-C16-N17 82° | 2.47 |

**CN(/C=C/O)CS(C)(=O)=O**

| conformer | shape | relative energy (kcal/mol) |
| --- | --- | --- |
| 1 | C1-N2-C3-C4 1°; C3-C4-O5-H16 151°; C1-N2-C6-S7 -68°; N2-C6-S7-C8 -65° | 0.00 |
| 2 | C1-N2-C3-C4 1°; C3-C4-O5-H16 5°; C1-N2-C6-S7 -67°; N2-C6-S7-C8 -65° | 0.08 |
| 3 | C1-N2-C3-C4 -5°; C3-C4-O5-H16 -1°; C1-N2-C6-S7 144°; N2-C6-S7-C8 -58° | 0.94 |
| 4 | C1-N2-C3-C4 -4°; C3-C4-O5-H16 -7°; C1-N2-C6-S7 -76°; N2-C6-S7-C8 171° | 2.09 |
| 5 | C1-N2-C3-C4 159°; C3-C4-O5-H16 -4°; C1-N2-C6-S7 -65°; N2-C6-S7-C8 -61° | 2.57 |